# Computed proton affinities (isolated molecules, 298.15 K, ±0.5 kcal/mol)

## SCC=NCC1CC1

ion formed: atom, proton affinity (kcal/mol)
SCC=[NH+]CC1CC1: N, 227.3

## SCC=NCCl

SCC=[NH+]CCl: N, 212.9

## SCC=NCc1ccccc1

SCC=[NH+]Cc1ccccc1: N, 226.9
[SH2+]CC=NCc1ccccc1: S, 192.0